Tautomeric equilibria (calculated, gas phase, 298.15 K, ±0.03 eV):

tautomer A: tautomer B; ΔH (A to B) (eV); ΔG (A to B) (eV)
C=Cc1cccc(OC[N+](=O)[O-])c1: C=Cc1cccc(OC=[N+]([O-])O)c1; 0.673; 0.645
CC(=O)COc1cccc(-c2ccccc2)c1: CC(O)=COc1cccc(-c2ccccc2)c1; 0.331; 0.335
CC(=O)COc1cccc(-c2ccccc2)c1: C=C(O)COc1cccc(-c2ccccc2)c1; 0.487; 0.509
CC(=O)COc1cccc(Br)c1: C=C(O)COc1cccc(Br)c1; 0.487; 0.508
CC(=O)COc1cccc(Br)c1: CC(O)=COc1cccc(Br)c1; 0.314; 0.317
CC(=O)COc1cccc(C#N)c1: CC(O)=COc1cccc(C#N)c1; 0.304; 0.309
CC(=O)COc1cccc(C#N)c1: C=C(O)COc1cccc(C#N)c1; 0.477; 0.494
CC(=O)COc1cccc(C(=O)O)c1: C=C(O)COc1cccc(C(=O)O)c1; 0.475; 0.499
CC(=O)COc1cccc(C(=O)O)c1: CC(O)=COc1cccc(C(=O)O)c1; 0.306; 0.313
CC(=O)COc1cccc(C(F)(F)F)c1: C=C(O)COc1cccc(C(F)(F)F)c1; 0.482; 0.499
CC(=O)COc1cccc(C(F)(F)F)c1: CC(O)=COc1cccc(C(F)(F)F)c1; 0.310; 0.314
CC(=O)COc1cccc(C2CC2)c1: C=C(O)COc1cccc(C2CC2)c1; 0.500; 0.511
CC(=O)COc1cccc(C2CC2)c1: CC(O)=COc1cccc(C2CC2)c1; 0.366; 0.362
CC(=O)COc1cccc(CN)c1: CC(O)=COc1cccc(CN)c1; 0.316; 0.324
CC(=O)COc1cccc(CN)c1: C=C(O)COc1cccc(CN)c1; 0.477; 0.505